## Conformers (calculated, gas phase, atoms numbered as in the SMILES, hydrogens last, from a machine-learned potential, ±0.4 kJ/mol)

### COc1ccc(/C=C(\C)c2ccco2)cc1

conformer,shape,ΔE (kJ/mol)
1,C1-O2-C3-C4 179°; C5-C6-C7-C8 144°; C7-C8-C10-C11 180°,0.0
2,C1-O2-C3-C4 178°; C5-C6-C7-C8 38°; C7-C8-C10-C11 178°,0.1
3,C1-O2-C3-C4 1°; C5-C6-C7-C8 38°; C7-C8-C10-C11 27°,6.1

### CS/C(C)=C/CF

conformer,shape,ΔE (kJ/mol)
1,C1-S2-C3-C4 41°; C3-C5-C6-F7 -110°,0.0
2,C1-S2-C3-C4 43°; C3-C5-C6-F7 119°,0.7
3,C1-S2-C3-C4 48°; C3-C5-C6-F7 -20°,7.1

### CS/C(C)=C\CF

conformer,shape,ΔE (kJ/mol)
1,C1-S2-C3-C4 -38°; C3-C5-C6-F7 -138°,0.0
2,C1-S2-C3-C4 37°; C3-C5-C6-F7 -93°,2.8